**Tautomers (calculated, gas phase, 298.15 K, from a machine-learned potential, ±0.016 eV)**

tautomer A: tautomer B, ΔH (A to B) (eV), ΔG (A to B) (eV), B at equilibrium (%)
C=C(N)COC=CN: CC(N)=COCC=N, -0.035, -0.064, 92
C=C(N)COC=CN: C=C(N)COCC=N, 0.032, 0.031, 23
C=C(N)COC=CN: CC(N)=COC=CN, 0.083, 0.061, 9
C=C(N)COC=CN: CC(=N)COCC=N, -0.069, -0.087, 97